**Bond strengths, computed (isolated molecules, 298.15 K, machine-learned potential, ±2 kJ/mol)**

CC(C)CCCCCCN

{"bond": "C-C", "radicals_formed": "methyl radical ([CH3]) + C[CH]CCCCCCN", "bond_dissociation_enthalpy_kj_per_mol": 369}
{"bond": "C-C", "radicals_formed": "isopropyl radical (C[CH]C) + [CH2]CCCCCN", "bond_dissociation_enthalpy_kj_per_mol": 365}
{"bond": "C-C", "radicals_formed": "[CH2]C(C)C + [CH2]CCCCN", "bond_dissociation_enthalpy_kj_per_mol": 370}
{"bond": "C-C", "radicals_formed": "[CH2]CC(C)C + [CH2]CCCN", "bond_dissociation_enthalpy_kj_per_mol": 370}
{"bond": "C-C", "radicals_formed": "[CH2]CCC(C)C + [CH2]CCN", "bond_dissociation_enthalpy_kj_per_mol": 370}
{"bond": "C-C", "radicals_formed": "[CH2]CCCC(C)C + [CH2]CN", "bond_dissociation_enthalpy_kj_per_mol": 371}
{"bond": "C-C", "radicals_formed": "[CH2]CCCCC(C)C + [CH2]N", "bond_dissociation_enthalpy_kj_per_mol": 341}
{"bond": "C-N", "radicals_formed": "[CH2]CCCCCC(C)C + amino radical ([NH2])", "bond_dissociation_enthalpy_kj_per_mol": 356}
{"bond": "C-H", "radicals_formed": "[CH2]C(C)CCCCCCN + hydrogen atom ([H])", "bond_dissociation_enthalpy_kj_per_mol": 426}
{"bond": "C-H", "radicals_formed": "C[C](C)CCCCCCN + hydrogen atom ([H])", "bond_dissociation_enthalpy_kj_per_mol": 404}
{"bond": "C-H", "radicals_formed": "CC(C)[CH]CCCCCN + hydrogen atom ([H])", "bond_dissociation_enthalpy_kj_per_mol": 416}
{"bond": "C-H", "radicals_formed": "CC(C)C[CH]CCCCN + hydrogen atom ([H])", "bond_dissociation_enthalpy_kj_per_mol": 412}
{"bond": "C-H", "radicals_formed": "CC(C)CC[CH]CCCN + hydrogen atom ([H])", "bond_dissociation_enthalpy_kj_per_mol": 414}
{"bond": "C-H", "radicals_formed": "CC(C)CCC[CH]CCN + hydrogen atom ([H])", "bond_dissociation_enthalpy_kj_per_mol": 413}
{"bond": "C-H", "radicals_formed": "CC(C)CCCC[CH]CN + hydrogen atom ([H])", "bond_dissociation_enthalpy_kj_per_mol": 415}
{"bond": "C-H", "radicals_formed": "CC(C)CCCCC[CH]N + hydrogen atom ([H])", "bond_dissociation_enthalpy_kj_per_mol": 384}
{"bond": "N-H", "radicals_formed": "CC(C)CCCCCC[NH] + hydrogen atom ([H])", "bond_dissociation_enthalpy_kj_per_mol": 414}

CC(C)CCCCCCc1ccccc1

{"bond": "C-C", "radicals_formed": "methyl radical ([CH3]) + C[CH]CCCCCCc1ccccc1", "bond_dissociation_enthalpy_kj_per_mol": 370}
{"bond": "C-C", "radicals_formed": "isopropyl radical (C[CH]C) + [CH2]CCCCCc1ccccc1", "bond_dissociation_enthalpy_kj_per_mol": 366}
{"bond": "C-C", "radicals_formed": "[CH2]C(C)C + [CH2]CCCCc1ccccc1", "bond_dissociation_enthalpy_kj_per_mol": 372}
{"bond": "C-C", "radicals_formed": "[CH2]CC(C)C + [CH2]CCCc1ccccc1", "bond_dissociation_enthalpy_kj_per_mol": 372}
{"bond": "C-C", "radicals_formed": "[CH2]CCC(C)C + [CH2]CCc1ccccc1", "bond_dissociation_enthalpy_kj_per_mol": 374}
{"bond": "C-C", "radicals_formed": "[CH2]CCCC(C)C + [CH2]Cc1ccccc1", "bond_dissociation_enthalpy_kj_per_mol": 376}
{"bond": "C-C", "radicals_formed": "[CH2]CCCCC(C)C + benzyl radical ([CH2]c1ccccc1)", "bond_dissociation_enthalpy_kj_per_mol": 324}
{"bond": "C-C", "radicals_formed": "[CH2]CCCCCC(C)C + phenyl radical ([c]1ccccc1)", "bond_dissociation_enthalpy_kj_per_mol": 431}
{"bond": "C-H", "radicals_formed": "[CH2]C(C)CCCCCCc1ccccc1 + hydrogen atom ([H])", "bond_dissociation_enthalpy_kj_per_mol": 428}
{"bond": "C-H", "radicals_formed": "C[C](C)CCCCCCc1ccccc1 + hydrogen atom ([H])", "bond_dissociation_enthalpy_kj_per_mol": 405}
{"bond": "C-H", "radicals_formed": "CC(C)[CH]CCCCCc1ccccc1 + hydrogen atom ([H])", "bond_dissociation_enthalpy_kj_per_mol": 411}
{"bond": "C-H", "radicals_formed": "CC(C)C[CH]CCCCc1ccccc1 + hydrogen atom ([H])", "bond_dissociation_enthalpy_kj_per_mol": 408}
{"bond": "C-H", "radicals_formed": "CC(C)CC[CH]CCCc1ccccc1 + hydrogen atom ([H])", "bond_dissociation_enthalpy_kj_per_mol": 413}
{"bond": "C-H", "radicals_formed": "CC(C)CCC[CH]CCc1ccccc1 + hydrogen atom ([H])", "bond_dissociation_enthalpy_kj_per_mol": 408}
{"bond": "C-H", "radicals_formed": "CC(C)CCCC[CH]Cc1ccccc1 + hydrogen atom ([H])", "bond_dissociation_enthalpy_kj_per_mol": 409}
{"bond": "C-H", "radicals_formed": "CC(C)CCCCC[CH]c1ccccc1 + hydrogen atom ([H])", "bond_dissociation_enthalpy_kj_per_mol": 369}
{"bond": "C-H", "radicals_formed": "CC(C)CCCCCCc1[c]cccc1 + hydrogen atom ([H])", "bond_dissociation_enthalpy_kj_per_mol": 470}
{"bond": "C-H", "radicals_formed": "CC(C)CCCCCCc1c[c]ccc1 + hydrogen atom ([H])", "bond_dissociation_enthalpy_kj_per_mol": 471}
{"bond": "C-H", "radicals_formed": "CC(C)CCCCCCc1cc[c]cc1 + hydrogen atom ([H])", "bond_dissociation_enthalpy_kj_per_mol": 472}

CC(C)CCCCCCl

{"bond": "C-C", "radicals_formed": "methyl radical ([CH3]) + C[CH]CCCCCCl", "bond_dissociation_enthalpy_kj_per_mol": 368}
{"bond": "C-C", "radicals_formed": "isopropyl radical (C[CH]C) + [CH2]CCCCCl", "bond_dissociation_enthalpy_kj_per_mol": 365}
{"bond": "C-C", "radicals_formed": "[CH2]C(C)C + [CH2]CCCCl", "bond_dissociation_enthalpy_kj_per_mol": 371}
{"bond": "C-C", "radicals_formed": "[CH2]CC(C)C + [CH2]CCCl", "bond_dissociation_enthalpy_kj_per_mol": 373}
{"bond": "C-C", "radicals_formed": "[CH2]CCC(C)C + [CH2]CCl", "bond_dissociation_enthalpy_kj_per_mol": 373}
{"bond": "C-C", "radicals_formed": "[CH2]CCCC(C)C + [CH2]Cl", "bond_dissociation_enthalpy_kj_per_mol": 371}
{"bond": "C-Cl", "radicals_formed": "[CH2]CCCCC(C)C + chlorine atom ([Cl])", "bond_dissociation_enthalpy_kj_per_mol": 356}
{"bond": "C-H", "radicals_formed": "[CH2]C(C)CCCCCCl + hydrogen atom ([H])", "bond_dissociation_enthalpy_kj_per_mol": 425}
{"bond": "C-H", "radicals_formed": "C[C](C)CCCCCCl + hydrogen atom ([H])", "bond_dissociation_enthalpy_kj_per_mol": 405}
{"bond": "C-H", "radicals_formed": "CC(C)[CH]CCCCCl + hydrogen atom ([H])", "bond_dissociation_enthalpy_kj_per_mol": 415}
{"bond": "C-H", "radicals_formed": "CC(C)C[CH]CCCCl + hydrogen atom ([H])", "bond_dissociation_enthalpy_kj_per_mol": 411}
{"bond": "C-H", "radicals_formed": "CC(C)CC[CH]CCCl + hydrogen atom ([H])", "bond_dissociation_enthalpy_kj_per_mol": 415}
{"bond": "C-H", "radicals_formed": "CC(C)CCC[CH]CCl + hydrogen atom ([H])", "bond_dissociation_enthalpy_kj_per_mol": 410}
{"bond": "C-H", "radicals_formed": "CC(C)CCCC[CH]Cl + hydrogen atom ([H])", "bond_dissociation_enthalpy_kj_per_mol": 408}

CC(C)CCCCCN(C)C

{"bond": "C-C", "radicals_formed": "methyl radical ([CH3]) + C[CH]CCCCCN(C)C", "bond_dissociation_enthalpy_kj_per_mol": 369}
{"bond": "C-C", "radicals_formed": "isopropyl radical (C[CH]C) + [CH2]CCCCN(C)C", "bond_dissociation_enthalpy_kj_per_mol": 365}
{"bond": "C-C", "radicals_formed": "[CH2]C(C)C + [CH2]CCCN(C)C", "bond_dissociation_enthalpy_kj_per_mol": 370}
{"bond": "C-C", "radicals_formed": "[CH2]CC(C)C + [CH2]CCN(C)C", "bond_dissociation_enthalpy_kj_per_mol": 370}
{"bond": "C-C", "radicals_formed": "[CH2]CCC(C)C + [CH2]CN(C)C", "bond_dissociation_enthalpy_kj_per_mol": 371}
{"bond": "C-C", "radicals_formed": "[CH2]CCCC(C)C + [CH2]N(C)C", "bond_dissociation_enthalpy_kj_per_mol": 337}
{"bond": "C-N", "radicals_formed": "[CH2]CCCCC(C)C + C[N]C", "bond_dissociation_enthalpy_kj_per_mol": 331}
{"bond": "C-N", "radicals_formed": "C[N]CCCCCC(C)C + methyl radical ([CH3])", "bond_dissociation_enthalpy_kj_per_mol": 327}
{"bond": "C-H", "radicals_formed": "[CH2]C(C)CCCCCN(C)C + hydrogen atom ([H])", "bond_dissociation_enthalpy_kj_per_mol": 425}
{"bond": "C-H", "radicals_formed": "C[C](C)CCCCCN(C)C + hydrogen atom ([H])", "bond_dissociation_enthalpy_kj_per_mol": 402}
{"bond": "C-H", "radicals_formed": "CC(C)[CH]CCCCN(C)C + hydrogen atom ([H])", "bond_dissociation_enthalpy_kj_per_mol": 414}
{"bond": "C-H", "radicals_formed": "CC(C)C[CH]CCCN(C)C + hydrogen atom ([H])", "bond_dissociation_enthalpy_kj_per_mol": 411}
{"bond": "C-H", "radicals_formed": "CC(C)CC[CH]CCN(C)C + hydrogen atom ([H])", "bond_dissociation_enthalpy_kj_per_mol": 416}
{"bond": "C-H", "radicals_formed": "CC(C)CCC[CH]CN(C)C + hydrogen atom ([H])", "bond_dissociation_enthalpy_kj_per_mol": 411}
{"bond": "C-H", "radicals_formed": "CC(C)CCCC[CH]N(C)C + hydrogen atom ([H])", "bond_dissociation_enthalpy_kj_per_mol": 385}
{"bond": "C-H", "radicals_formed": "[CH2]N(C)CCCCCC(C)C + hydrogen atom ([H])", "bond_dissociation_enthalpy_kj_per_mol": 386}